One bond to hydrogen stretched or pressed: computed positions (Å) and forces (kcal/mol/Å, ±0.2); atoms in the order of the SMILES, hydrogens last

molecule,bond,relaxed length (Å),length (Å),"force on H, away from its neighbour (kcal/mol/Å)",energy above the relaxed shape (kcal/mol)
CC(=O)OCC(=O)C[C@@H](O)c1ccccc1,C14–H28,1.080,1.404,-110.1,24.0
CP(C)[C@@H]1C[C@@H]1/C=C/c1cccs1,C7–H24,1.086,1.000,87.2,3.5

# CC(=O)OCC(=O)C[C@@H](O)c1ccccc1

{"atoms": ["C", "C", "O", "O", "C", "C", "O", "C", "C", "O", "C", "C", "C", "C", "C", "C", "H", "H", "H", "H", "H", "H", "H", "H", "H", "H", "H", "H", "H", "H"],
 "positions": [[-1.675, -2.772, -3.288], [-2.042, -1.768, -2.243], [-3.078, -1.723, -1.634], [-1.035, -0.885, -2.045], [-1.247, -0.007, -0.959], [-1.1, -0.706, 0.373], [-0.749, -1.864, 0.451], [-1.331, 0.132, 1.606], [-0.012, 0.251, 2.396], [0.392, -1.002, 2.89], [1.04, 0.924, 1.535], [0.928, 2.287, 1.253], [1.83, 2.912, 0.404], [2.861, 2.178, -0.177], [2.984, 0.823, 0.107], [2.079, 0.198, 0.96], [-0.953, -3.464, -2.857], [-2.562, -3.315, -3.595], [-1.206, -2.284, -4.138], [-0.481, 0.767, -1.022], [-2.233, 0.458, -1.011], [-1.696, 1.123, 1.34], [-2.073, -0.367, 2.231], [-0.201, 0.881, 3.268], [0.162, -1.666, 2.227], [0.132, 2.864, 1.71], [1.733, 3.969, 0.198], [3.777, 2.807, -1.036], [3.788, 0.25, -0.332], [2.183, -0.852, 1.191]],
 "forces": [[-0.1, 0.1, -0.7], [-1.1, 0.0, 0.4], [0.8, -0.1, -0.4], [0.3, 0.4, 0.6], [-0.4, -0.4, -0.6], [-0.5, 1.7, 0.0], [0.4, -1.6, 0.2], [0.2, -0.1, 0.2], [0.1, 0.4, 0.1], [0.0, -0.2, -0.4], [-0.4, 0.0, 0.0], [0.1, -3.0, 1.0], [5.2, 6.7, -5.8], [61.3, 41.0, -57.1], [6.8, 3.3, -6.0], [-2.0, 1.4, 1.2], [0.1, 0.0, 0.0], [0.2, 0.1, 0.2], [-0.1, -0.2, 0.4], [0.2, 0.2, -0.1], [0.0, 0.0, 0.1], [-0.1, -0.2, 0.0], [0.1, 0.2, -0.2], [0.0, -0.1, -0.2], [0.1, 0.1, 0.3], [0.5, 0.3, -0.4], [-0.1, -0.6, 0.4], [-71.9, -49.2, 67.3], [0.0, -0.4, 0.0], [0.4, 0.2, -0.4]]}

# CP(C)[C@@H]1C[C@@H]1/C=C/c1cccs1

{"atoms": ["C", "P", "C", "C", "C", "C", "C", "C", "C", "C", "C", "C", "S", "H", "H", "H", "H", "H", "H", "H", "H", "H", "H", "H", "H", "H", "H", "H"],
 "positions": [[-2.453, 3.23, 1.241], [-1.676, 1.741, 0.498], [-2.081, 0.509, 1.797], [0.051, 2.083, 0.952], [0.998, 2.611, -0.092], [1.172, 1.204, 0.41], [0.874, 0.06, -0.463], [1.492, -1.125, -0.362], [1.23, -2.294, -1.182], [1.857, -3.513, -1.094], [1.37, -4.463, -2.031], [0.378, -3.953, -2.817], [0.032, -2.319, -2.424], [-2.159, 4.114, 0.677], [-2.158, 3.36, 2.284], [-3.537, 3.139, 1.189], [-3.151, 0.304, 1.783], [-1.554, -0.42, 1.584], [-1.798, 0.859, 2.792], [0.211, 2.439, 1.965], [0.61, 2.725, -1.094], [1.728, 3.349, 0.207], [1.99, 1.043, 1.101], [0.166, 0.193, -1.156], [2.261, -1.261, 0.393], [2.64, -3.712, -0.379], [1.736, -5.474, -2.116], [-0.168, -4.444, -3.604]],
 "forces": [[0.5, 0.4, 0.1], [0.4, -0.1, 0.0], [0.3, 0.6, 0.7], [0.0, -0.3, -0.3], [-0.2, 0.0, 0.1], [2.0, -0.6, 2.1], [58.5, -11.3, 57.2], [2.0, -0.6, 2.0], [-0.1, 0.8, 0.1], [-0.7, -0.1, -0.8], [0.1, 0.5, 0.5], [-0.3, 0.2, -0.4], [0.1, -0.5, 0.1], [-0.2, -0.3, 0.0], [-0.1, 0.0, -0.2], [-0.3, 0.0, 0.0], [-0.3, -0.1, 0.2], [0.2, -0.3, 0.0], [-0.3, -0.3, -0.7], [0.1, 0.2, 0.1], [0.0, 0.1, 0.1], [0.1, 0.1, -0.1], [-0.5, 0.5, -0.3], [-61.8, 11.6, -60.4], [-0.2, -0.2, -0.3], [0.5, 0.0, 0.5], [0.1, -0.3, -0.2], [0.0, 0.1, 0.1]]}